**Geometry, calculated (gas phase, Å, at the energy minimum)**

CC(C)(C)c1cnccc1S, C9H13NS

Rotational constants (GHz): 1.228, 0.948, 0.607

24
CC(C)(C)c1cnccc1S
C -0.7775 0.3647 2.1358
C -0.2001 -0.4428 0.9704
C -1.1845 -1.5868 0.6935
C 1.1506 -0.9949 1.4458
C -0.0159 0.4171 -0.2830
C -0.3883 1.7672 -0.2710
N -0.2876 2.6286 -1.2850
C 0.2200 2.1505 -2.4194
C 0.6295 0.8384 -2.5698
C 0.5159 -0.0512 -1.5008
S 1.0513 -1.7190 -1.7400
H -1.7631 0.7687 1.9056
H -0.1229 1.1856 2.4283
H -0.8836 -0.2982 2.9945
H -0.8616 -2.2379 -0.1151
H -2.1646 -1.1863 0.4337
H -1.2929 -2.1962 1.5918
H 1.0043 -1.5651 2.3641
H 1.6232 -1.6517 0.7200
H 1.8396 -0.1772 1.6585
H -0.8024 2.1902 0.6312
H 0.3042 2.8458 -3.2448
H 1.0371 0.5107 -3.5161
H 1.3692 -1.5601 -3.0281

C#CCC(=C)/C=C\[S@](C)=O, C8H10OS

Rotational constants (GHz): 1.654, 0.854, 0.664

20
C#CCC(=C)/C=C\[S@](C)=O
C 2.2843 1.4044 0.0341
C 1.0929 1.5438 0.1530
C -0.3526 1.7382 0.2750
C -1.1277 1.0270 -0.8097
C -1.7755 1.7423 -1.7410
C -1.1992 -0.4320 -0.8835
C -0.7417 -1.3857 -0.0590
S 0.0378 -1.2177 1.5314
C 1.5660 -2.0327 1.0524
O -0.6804 -2.1722 2.4104
H 3.3355 1.2913 -0.0627
H -0.6726 1.3982 1.2604
H -0.5698 2.8043 0.2130
H -1.7563 2.8227 -1.7329
H -2.3372 1.2574 -2.5270
H -1.7243 -0.7916 -1.7624
H -0.9389 -2.4298 -0.2816
H 2.1754 -2.1028 1.9504
H 2.0660 -1.4373 0.2924
H 1.3185 -3.0278 0.6873

C#CCC[C@](N)(O)[S@](C)=O, C6H11NO2S

Rotational constants (GHz): 2.426, 0.594, 0.547

21
C#CCC[C@](N)(O)[S@](C)=O
C 2.2955 -1.8360 -3.3027
C 1.5947 -1.0684 -2.6931
C 0.7460 -0.1625 -1.9240
C 0.5220 -0.6817 -0.5015
C -0.3314 0.2664 0.3310
N -1.7018 0.2371 -0.0634
O 0.1876 1.5652 0.3567
S -0.1787 -0.3499 2.0915
C -1.4816 0.6468 2.8156
O 1.1035 0.2937 2.5209
H 2.9149 -2.5034 -3.8479
H -0.2022 -0.0449 -2.4522
H 1.2045 0.8242 -1.8779
H 0.0479 -1.6633 -0.5229
H 1.4895 -0.7911 -0.0097
H -2.1567 1.1026 0.1923
H -1.7936 0.1186 -1.0622
H 0.8905 1.5532 1.0356
H -1.3235 1.6866 2.5354
H -2.4490 0.2768 2.4873
H -1.3779 0.5300 3.8911

CSc1cccc2sc(C)cc12, C10H10S2

Rotational constants (GHz): 1.072, 0.601, 0.407

22
CSc1cccc2sc(C)cc12
C 2.3786 1.7295 0.9869
S 0.8720 1.6781 1.9859
C -0.3097 1.3267 0.7169
C -1.1901 2.3106 0.2931
C -2.1459 2.0482 -0.6983
C -2.2276 0.8010 -1.2919
C -1.3433 -0.1903 -0.8663
S -1.2579 -1.8238 -1.4381
C 0.0312 -2.2005 -0.3347
C 0.6095 -3.5765 -0.3058
C 0.3813 -1.1329 0.4275
C -0.3892 0.0431 0.1417
H 2.5197 0.7930 0.4524
H 2.3403 2.5570 0.2836
H 3.2057 1.8772 1.6778
H -1.1271 3.2934 0.7384
H -2.8210 2.8335 -1.0074
H -2.9597 0.5978 -2.0606
H -0.1480 -4.3179 -0.0537
H 1.0320 -3.8470 -1.2731
H 1.3998 -3.6262 0.4400
H 1.1495 -1.1739 1.1857

F[C@H](Cl)Br, CHBrClF

Rotational constants (GHz): 6.497, 2.046, 1.608

5
F[C@H](Cl)Br
F 1.1339 0.8173 -0.0414
C 0.0181 0.0729 -0.1220
Cl -1.2531 0.8167 0.8265
Br 0.4051 -1.7118 0.4902
H -0.3040 0.0048 -1.1533

CC(=O)ONCOC(F)(F)F, C4H6F3NO3

Rotational constants (GHz): 1.851, 0.723, 0.638

17
CC(=O)ONCOC(F)(F)F
C -1.6376 1.7397 -1.1621
C -0.5987 1.6107 -0.0953
O -0.6972 1.9573 1.0518
O 0.5166 1.0221 -0.5952
N 1.5267 0.7919 0.3945
C 1.6457 -0.6169 0.5532
O 0.4503 -1.2094 1.1129
C -0.0974 -2.2060 0.4100
F -0.5038 -1.8200 -0.8063
F -1.1462 -2.6579 1.0706
F 0.7531 -3.2223 0.2173
H -1.1797 1.9840 -2.1160
H -2.3560 2.4978 -0.8723
H -2.1446 0.7812 -1.2622
H 1.1476 1.2141 1.2434
H 1.8704 -1.0744 -0.4052
H 2.4508 -0.7919 1.2612